Calculated conformers of O=C(Nc1cc2nc(O)cnc2o1)c1ccnc2ccccc12 (isolated molecules, atoms numbered as in the SMILES, hydrogens last, machine-learned potential, ±0.004 eV):

| conformer | shape | ΔE (eV) |
| --- | --- | --- |
| 1 | O1-C2-N3-C4 0°; C2-N3-C4-C5 -3°; N7-C8-O9-H26 0°; O1-C2-C14-C15 136° | 0.000 |
| 2 | O1-C2-N3-C4 -1°; C2-N3-C4-C5 -1°; N7-C8-O9-H26 0°; O1-C2-C14-C15 -46° | 0.025 |
| 3 | O1-C2-N3-C4 -170°; C2-N3-C4-C5 38°; N7-C8-O9-H26 0°; O1-C2-C14-C15 55° | 0.140 |
| 4 | O1-C2-N3-C4 167°; C2-N3-C4-C5 -5°; N7-C8-O9-H26 0°; O1-C2-C14-C15 108° | 0.166 |
| 5 | O1-C2-N3-C4 178°; C2-N3-C4-C5 6°; N7-C8-O9-H26 0°; O1-C2-C14-C15 -86° | 0.169 |